# Computed tautomeric equilibria (gas phase, 298.15 K, ±1.7 kJ/mol)

tautomer A: tautomer B, ΔH (A to B) (kJ/mol), ΔG (A to B) (kJ/mol)
NC(=O)c1ccc(O)[nH]1: NC(=O)C1C=CC(=O)N1, -11.9, -10.3
NC(=O)c1ccc(O)[nH]1: N=C(O)C1C=CC(O)=N1, 80.7, 84.0
NC(=O)c1ccc(O)[nH]1: N=C(O)C1=CCC(O)=N1, 72.1, 75.3
NC(=O)c1ccc(O)[nH]1: N=C(O)c1ccc(O)[nH]1, 54.4, 55.6
CSN1CC(CO)CC1=O: CSN1CC(CO)C=C1O, 94.9, 96.9